# Reaction thermochemistry (computed, isolated molecules, 298.15 K, ±0.02 to 0.05 eV)

| reaction | heat of reaction (eV) | Gibbs energy of reaction (eV) | log10 K |
| --- | --- | --- | --- |
| CCC(C)(CB(O)O)C1CCC(NC(=O)CSC)N1 + chlorine (ClCl) ⇌ CSCC(=O)NC1CCC(C(C)(CCCl)CB(O)O)N1 + hydrogen chloride (Cl) | -1.121 | -1.030 | 17.4 |
| CCC(C)(CB(O)O)C1CCC(NC(=O)CSC)N1 + methane (C) ⇌ CCC(C)(CB(O)O)C1CCC(NC=O)N1 + CCSC | 0.582 | 0.428 | -7.2 |
| CCC(C)(CB(O)O)C1CCC(NC(=O)CSC)N1 + methane (C) ⇌ CCB(O)O + CCC(C)C1CCC(NC(=O)CSC)N1 | 0.297 | 0.121 | -2.0 |
| CCC(C)(CB(O)O)C1CCC(NC(=O)CSC)N1 + chlorine (ClCl) ⇌ CCC(C)(CB(O)O)C1CCC(Cl)(NC(=O)CSC)N1 + hydrogen chloride (Cl) | -1.403 | -1.388 | 23.5 |
| CCC(C)(CB(O)O)C1CCC(NC(=O)CSC)N1 + hydrogen peroxide (OO) ⇌ CCC(C)(CB(O)O)C1CCC(NC(=O)CS(C)=O)N1 + water (O) | -2.189 | -2.132 | 36.0 |
| COC(=O)C1CC(N)CCN(C)C1 + chlorine (ClCl) ⇌ COC(=O)C1CN(C)CCC(N)(Cl)C1 + hydrogen chloride (Cl) | -1.564 | -1.534 | 25.9 |
| COC(=O)C1CC(N)CCN(C)C1 + chlorine (ClCl) ⇌ COC(=O)C1CC(N)CC(Cl)N(C)C1 + hydrogen chloride (Cl) | -1.551 | -1.545 | 26.1 |
| COC(=O)C1CC(N)CCN(C)C1 + water (O) ⇌ CN1CCC(N)CC(C(=O)O)C1 + methanol (CO) | 0.236 | 0.186 | -3.1 |
| COC(=O)C1CC(N)CCN(C)C1 + methane (C) ⇌ CC1CC(N)CCN(C)C1 + methyl formate (COC=O) | 0.437 | 0.338 | -5.7 |
| CCC(=O)C=C(O)C(F)(F)F + chlorine (ClCl) ⇌ O=C(C=C(O)C(F)(F)F)CCCl + hydrogen chloride (Cl) | -1.173 | -1.154 | 19.5 |
| CCC(=O)C=C(O)C(F)(F)F + hydrogen ([H][H]) ⇌ CCC(O)C=C(O)C(F)(F)F | -0.280 | 0.100 | -1.7 |
| CCC(=O)C=C(O)C(F)(F)F + methane (C) ⇌ propane (CCC) + O=CC=C(O)C(F)(F)F | 0.487 | 0.424 | -7.2 |
| CCC(=O)C=C(O)C(F)(F)F + hydrogen bromide (Br) ⇌ CCC(=O)CC(O)(Br)C(F)(F)F | -0.361 | 0.123 | -2.1 |
| CCC(=O)C=C(O)C(F)(F)F + chlorine (ClCl) ⇌ CC(Cl)C(=O)C=C(O)C(F)(F)F + hydrogen chloride (Cl) | -1.172 | -1.132 | 19.1 |
| CCC(=O)C=C(O)C(F)(F)F + hydrogen cyanide (C#N) ⇌ CCC(O)(C#N)C=C(O)C(F)(F)F | -0.013 | 0.462 | -7.8 |
| CCC(=O)C=C(O)C(F)(F)F + methanol (CO) ⇌ CCC(O)(C=C(O)C(F)(F)F)OC | -0.082 | 0.475 | -8.0 |
| CCC(=O)C=C(O)C(F)(F)F + hydrogen chloride (Cl) ⇌ CCC(=O)C(Cl)C(O)C(F)(F)F | -0.033 | 0.433 | -7.3 |
| C#CC(C)CCN(C)C + methane (C) ⇌ ethylacetylene (C#CCC) + CCCN(C)C | 0.171 | 0.074 | -1.2 |
| C#CC(C)CCN(C)C + hydrogen ([H][H]) ⇌ C=CC(C)CCN(C)C | -1.771 | -1.381 | 23.3 |
| C#CC(C)CCN(C)C + chlorine (ClCl) ⇌ C#CC(C)C(Cl)CN(C)C + hydrogen chloride (Cl) | -1.275 | -1.240 | 21.0 |
| C#CC(C)CCN(C)C + chlorine (ClCl) ⇌ C#CC(C)(Cl)CCN(C)C + hydrogen chloride (Cl) | -1.259 | -1.219 | 20.6 |
| C#CC(C)CCN(C)C + methane (C) ⇌ isopropylacetylene (C#CC(C)C) + CCN(C)C | 0.116 | 0.024 | -0.4 |
| CSc1nc2ccc(F)cc2[nH]1 + nitric acid (O[N+](=O)[O-]) ⇌ CSc1nc2c([N+](=O)[O-])cc(F)cc2[nH]1 + water (O) | -1.095 | -1.035 | 17.5 |
| CSc1nc2ccc(F)cc2[nH]1 + chlorine (ClCl) ⇌ CSc1nc2cc(Cl)c(F)cc2[nH]1 + hydrogen chloride (Cl) | -1.137 | -1.117 | 18.9 |
| CSc1nc2ccc(F)cc2[nH]1 + chlorine (ClCl) ⇌ CSc1nc2ccc(F)c(Cl)c2[nH]1 + hydrogen chloride (Cl) | -1.177 | -1.156 | 19.5 |
| CSc1nc2ccc(F)cc2[nH]1 + hydrogen peroxide (OO) ⇌ CS(=O)c1nc2ccc(F)cc2[nH]1 + water (O) | -2.103 | -2.028 | 34.3 |
| CSc1nc2ccc(F)cc2[nH]1 + chlorine (ClCl) ⇌ Fc1ccc2nc(SCCl)[nH]c2c1 + hydrogen chloride (Cl) | -1.088 | -1.043 | 17.6 |
| CSc1nc2ccc(F)cc2[nH]1 + nitric acid (O[N+](=O)[O-]) ⇌ CSc1nc2cc([N+](=O)[O-])c(F)cc2[nH]1 + water (O) | -1.034 | -0.974 | 16.5 |
| NC(=O)CC=CCS + hydrogen ([H][H]) ⇌ NC(=O)CCCCS | -1.252 | -0.832 | 14.1 |
| NC(=O)CC=CCS + water (O) ⇌ ammonia (N) + O=C(O)CC=CCS | 0.044 | 0.056 | -0.9 |
| NC(=O)CC=CCS + hydrogen chloride (Cl) ⇌ NC(=O)CC(Cl)CCS | -0.684 | -0.169 | 2.9 |
| NC(=O)CC=CCS + water (O) ⇌ NC(=O)CC(O)CCS | -0.585 | -0.087 | 1.5 |
| NC(=O)CC=CCS + water (O) ⇌ NC(=O)CCC(O)CS | -0.559 | -0.009 | 0.1 |
| NC(=O)CC=CCS + hydrogen chloride (Cl) ⇌ NC(=O)CCC(Cl)CS | -0.692 | -0.205 | 3.5 |
| NC(=O)CC=CCS + 1,3-butadiene (C=CC=C) ⇌ NC(=O)CC1CC=CCC1CS | -1.691 | -1.030 | 17.4 |
| NC(=O)CC=CCS + hydrogen bromide (Br) ⇌ NC(=O)CCC(Br)CS | -0.748 | -0.262 | 4.4 |
| C#CC1CC(OC)C(=O)O1 + chlorine (ClCl) ⇌ C#CC1(Cl)CC(OC)C(=O)O1 + hydrogen chloride (Cl) | -1.221 | -1.188 | 20.1 |
| C#CC1CC(OC)C(=O)O1 + methane (C) ⇌ acetylene (C#C) + COC1CC(C)OC1=O | 0.059 | 0.065 | -1.1 |
| C#CC1CC(OC)C(=O)O1 + chlorine (ClCl) ⇌ C#CC1OC(=O)C(OC)C1Cl + hydrogen chloride (Cl) | -1.152 | -1.128 | 19.1 |
| C#CC1CC(OC)C(=O)O1 + hydrogen ([H][H]) ⇌ C=CC1CC(OC)C(=O)O1 | -1.909 | -1.525 | 25.8 |
| N#CN1CCN(O)CC1 + chlorine (ClCl) ⇌ N#CN1CCN(O)CC1Cl + hydrogen chloride (Cl) | -1.297 | -1.270 | 21.5 |
| N#CN1CCN(O)CC1 + chlorine (ClCl) ⇌ N#CN1CCN(O)C(Cl)C1 + hydrogen chloride (Cl) | -1.358 | -1.321 | 22.3 |
| N#CN1CCN(O)CC1 + water (O) ⇌ NC(=O)N1CCN(O)CC1 | -1.279 | -0.772 | 13.1 |
| Fc1csc(Cl)n1 + nitric acid (O[N+](=O)[O-]) ⇌ O=[N+]([O-])c1sc(Cl)nc1F + water (O) | -0.864 | -0.811 | 13.7 |
| Fc1csc(Cl)n1 + chlorine (ClCl) ⇌ Fc1nc(Cl)sc1Cl + hydrogen chloride (Cl) | -0.969 | -0.955 | 16.1 |
| Fc1ccc(F)nc1 + chlorine (ClCl) ⇌ Fc1cc(Cl)c(F)cn1 + hydrogen chloride (Cl) | -1.128 | -1.107 | 18.7 |
| Fc1ccc(F)nc1 + nitric acid (O[N+](=O)[O-]) ⇌ O=[N+]([O-])c1nc(F)ccc1F + water (O) | -0.915 | -0.865 | 14.6 |
| Fc1ccc(F)nc1 + chlorine (ClCl) ⇌ Fc1ccc(F)c(Cl)n1 + hydrogen chloride (Cl) | -1.204 | -1.182 | 20.0 |
| Fc1ccc(F)nc1 + nitric acid (O[N+](=O)[O-]) ⇌ O=[N+]([O-])c1cc(F)cnc1F + water (O) | -0.885 | -0.830 | 14.0 |
| C#Cc1cc(Cc2ccc(N=Cc3ccncc3)cc2)ns1 + nitric acid (O[N+](=O)[O-]) ⇌ C#Cc1cc(Cc2ccc(N=Cc3ccncc3)c([N+](=O)[O-])c2)ns1 + water (O) | -1.138 | -1.060 | 17.9 |
| C#Cc1cc(Cc2ccc(N=Cc3ccncc3)cc2)ns1 + chlorine (ClCl) ⇌ C#Cc1cc(C(Cl)c2ccc(N=Cc3ccncc3)cc2)ns1 + hydrogen chloride (Cl) | -1.170 | -1.136 | 19.2 |
| C#Cc1cc(Cc2ccc(N=Cc3ccncc3)cc2)ns1 + chlorine (ClCl) ⇌ C#Cc1cc(Cc2ccc(N=Cc3ccncc3)c(Cl)c2)ns1 + hydrogen chloride (Cl) | -1.215 | -1.177 | 19.9 |
| C#Cc1cc(Cc2ccc(N=Cc3ccncc3)cc2)ns1 + hydrogen ([H][H]) ⇌ C#Cc1cc(Cc2ccc(NCc3ccncc3)cc2)ns1 | -0.841 | -0.470 | 8.0 |
| C#Cc1cc(Cc2ccc(N=Cc3ccncc3)cc2)ns1 + methane (C) ⇌ C#Cc1cc(Cc2ccc(N=C)cc2)ns1 + Cc1ccncc1 | 0.425 | 0.275 | -4.6 |
| C#Cc1cc(Cc2ccc(N=Cc3ccncc3)cc2)ns1 + hydrogen ([H][H]) ⇌ C=Cc1cc(Cc2ccc(N=Cc3ccncc3)cc2)ns1 | -1.833 | -1.457 | 24.6 |
| C#Cc1cc(Cc2ccc(N=Cc3ccncc3)cc2)ns1 + nitric acid (O[N+](=O)[O-]) ⇌ C#Cc1cc(Cc2ccc(N=Cc3ccncc3)cc2[N+](=O)[O-])ns1 + water (O) | -1.185 | -1.094 | 18.5 |
| CS(=O)(=O)C1CNC(Cl)(CC(=O)Oc2nccnc2F)S1 ⇌ CS(=O)(=O)C1CNC(=CC(=O)Oc2nccnc2F)S1 + hydrogen chloride (Cl) | 0.037 | -0.435 | 7.4 |
| CS(=O)(=O)C1CNC(Cl)(CC(=O)Oc2nccnc2F)S1 + methane (C) ⇌ CCC1(Cl)NCC(S(C)(=O)=O)S1 + O=COc1nccnc1F | 0.335 | 0.191 | -3.2 |
| CS(=O)(=O)C1CNC(Cl)(CC(=O)Oc2nccnc2F)S1 + nitric acid (O[N+](=O)[O-]) ⇌ CS(=O)(=O)C1CNC(Cl)(CC(=O)Oc2ncc([N+](=O)[O-])nc2F)S1 + water (O) | -1.040 | -0.951 | 16.1 |
| CS(=O)(=O)C1CNC(Cl)(CC(=O)Oc2nccnc2F)S1 + nitric acid (O[N+](=O)[O-]) ⇌ CS(=O)(=O)C1CNC(Cl)(CC(=O)Oc2nc([N+](=O)[O-])cnc2F)S1 + water (O) | -1.154 | -1.045 | 17.7 |
| CS(=O)(=O)C1CNC(Cl)(CC(=O)Oc2nccnc2F)S1 + chlorine (ClCl) ⇌ CS(=O)(=O)C1CNC(Cl)(CC(=O)Oc2ncc(Cl)nc2F)S1 + hydrogen chloride (Cl) | -1.112 | -1.075 | 18.2 |
| CS(=O)(=O)C1CNC(Cl)(CC(=O)Oc2nccnc2F)S1 + water (O) ⇌ CS(=O)(=O)C1CNC(Cl)(CC(=O)O)S1 + Oc1nccnc1F | -0.201 | -0.296 | 5.0 |
| CS(=O)(=O)C1CNC(Cl)(CC(=O)Oc2nccnc2F)S1 + chlorine (ClCl) ⇌ CS(=O)(=O)C1CNC(Cl)(CC(=O)Oc2nc(Cl)cnc2F)S1 + hydrogen chloride (Cl) | -1.126 | -1.093 | 18.5 |
| CS(=O)(=O)C1CNC(Cl)(CC(=O)Oc2nccnc2F)S1 + chlorine (ClCl) ⇌ O=C(CC1(Cl)NCC(S(=O)(=O)CCl)S1)Oc1nccnc1F + hydrogen chloride (Cl) | -0.827 | -0.782 | 13.2 |